**Geometry of CC(=O)O[C@@H]1CCC[C@@H](Br)N1, C7H12BrNO2, computed (gas phase, Å, at the energy minimum)**

23
CC(=O)O[C@@H]1CCC[C@@H](Br)N1 C7H12BrNO2
C 1.133 -1.601 -0.862
H -2.851 2.674 0.556
H -4.080 1.833 -0.433
H 1.135 -2.095 -1.824
H -0.963 -0.979 1.279
H 1.339 -0.815 1.856
O -1.080 0.868 0.402
H 1.524 1.338 -0.291
Br 1.450 -3.262 0.343
O -2.818 -0.394 -0.256
H 0.724 0.828 2.029
H -2.596 2.467 -1.172
C 0.951 0.044 1.310
H 2.861 0.880 0.748
H -0.899 -1.556 -0.922
H 3.172 -1.193 -0.341
C -2.333 0.692 -0.052
C 2.303 -0.640 -0.685
C 1.958 0.509 0.268
C -3.020 2.003 -0.283
C -0.344 -0.355 0.634
H 2.539 -0.239 -1.673
N -0.106 -1.007 -0.631

Rotational constants (GHz): 1.569, 0.420, 0.367